Bond lengths and angles, computed (isolated molecules, atoms numbered as in the SMILES, hydrogens last)

C=C(C)C/C(=N\CF)OC:

bond: length (Å)
- C1=C2: 1.334
- C2-C3: 1.499
- C2-C4: 1.509
- C4-C5: 1.507
- C5=N6: 1.267
- N6-C7: 1.424
- C7-F8: 1.379
- C5-O9: 1.346
- O9-C10: 1.428
- C1-H11: 1.081
- C1-H12: 1.082
- C3-H13: 1.091
- C3-H14: 1.091
- C3-H15: 1.087
- C4-H16: 1.090
- C4-H17: 1.090
- C7-H18: 1.093
- C7-H19: 1.090
- C10-H20: 1.084
- C10-H21: 1.087
- C10-H22: 1.088

angle: value (degrees)
- C1-C2-C3: 122.7
- C1-C2-C4: 121.2
- C3-C2-C4: 116.0
- C2-C4-C5: 111.4
- C4-C5-N6: 128.2
- C4-C5-O9: 111.2
- N6-C5-O9: 120.5
- C5-N6-C7: 119.7
- N6-C7-F8: 108.2
- C5-O9-C10: 115.4

C=C(C)C/N=C(\CB(O)O)OC:

bond: length (Å)
- C1=C2: 1.333
- C2-C3: 1.499
- C2-C4: 1.508
- C4-N5: 1.448
- N5=C6: 1.264
- C6-C7: 1.496
- C7-B8: 1.587
- B8-O9: 1.359
- B8-O10: 1.360
- C6-O11: 1.366
- O11-C12: 1.429
- C1-H13: 1.081
- C1-H14: 1.080
- C3-H15: 1.087
- C3-H16: 1.092
- C3-H17: 1.091
- C4-H18: 1.097
- C4-H19: 1.092
- C7-H20: 1.086
- C7-H21: 1.094
- O9-H22: 0.964
- O10-H23: 0.960
- C12-H24: 1.087
- C12-H25: 1.087
- C12-H26: 1.085

angle: value (degrees)
- C1-C2-C3: 122.5
- C1-C2-C4: 123.4
- C3-C2-C4: 114.1
- C2-C4-N5: 114.9
- C4-N5-C6: 118.7
- N5-C6-C7: 130.7
- N5-C6-O11: 119.3
- C7-C6-O11: 110.0
- C6-C7-B8: 113.3
- C7-B8-O9: 122.6
- C7-B8-O10: 117.9
- O9-B8-O10: 119.5
- C6-O11-C12: 115.6

C=C(C)C/N=C(/CCF)OC:

bond: length (Å)
- C1=C2: 1.332
- C2-C3: 1.499
- C2-C4: 1.503
- C4-N5: 1.451
- N5=C6: 1.265
- C6-C7: 1.500
- C7-C8: 1.511
- C8-F9: 1.392
- C6-O10: 1.361
- O10-C11: 1.422
- C1-H12: 1.079
- C1-H13: 1.081
- C3-H14: 1.087
- C3-H15: 1.092
- C3-H16: 1.092
- C4-H17: 1.096
- C4-H18: 1.096
- C7-H19: 1.091
- C7-H20: 1.091
- C8-H21: 1.086
- C8-H22: 1.086
- C11-H23: 1.085
- C11-H24: 1.089
- C11-H25: 1.089

angle: value (degrees)
- C1-C2-C3: 122.7
- C1-C2-C4: 123.1
- C3-C2-C4: 114.1
- C2-C4-N5: 113.0
- C4-N5-C6: 117.5
- N5-C6-C7: 120.5
- N5-C6-O10: 120.7
- C7-C6-O10: 118.8
- C6-C7-C8: 111.3
- C7-C8-F9: 108.0
- C6-O10-C11: 119.4

C=C(C)C/N=C(\CCO)OC:

bond: length (Å)
- C1=C2: 1.333
- C2-C3: 1.500
- C2-C4: 1.507
- C4-N5: 1.448
- N5=C6: 1.265
- C6-C7: 1.503
- C7-C8: 1.529
- C8-O9: 1.412
- C6-O10: 1.359
- O10-C11: 1.428
- C1-H12: 1.080
- C1-H13: 1.081
- C3-H14: 1.087
- C3-H15: 1.092
- C3-H16: 1.091
- C4-H17: 1.097
- C4-H18: 1.092
- C7-H19: 1.087
- C7-H20: 1.091
- C8-H21: 1.088
- C8-H22: 1.095
- O9-H23: 0.962
- C11-H24: 1.085
- C11-H25: 1.087
- C11-H26: 1.087

angle: value (degrees)
- C1-C2-C3: 122.4
- C1-C2-C4: 123.3
- C3-C2-C4: 114.3
- C2-C4-N5: 114.7
- C4-N5-C6: 119.4
- N5-C6-C7: 130.2
- N5-C6-O10: 119.5
- C7-C6-O10: 110.3
- C6-C7-C8: 112.8
- C7-C8-O9: 113.3
- C6-O10-C11: 115.8

C=C(C)C/N=C(\Cc1cccs1)OC:

bond: length (Å)
- C1=C2: 1.332
- C2-C3: 1.499
- C2-C4: 1.508
- C4-N5: 1.446
- N5=C6: 1.265
- C6-C7: 1.513
- C7-C8: 1.499
- C8:C9: 1.366
- C9:C10: 1.423
- C10:C11: 1.364
- C11:S12: 1.713
- C6-O13: 1.350
- O13-C14: 1.427
- S12:C8: 1.720
- C1-H15: 1.082
- C1-H16: 1.080
- C3-H17: 1.092
- C3-H18: 1.088
- C3-H19: 1.092
- C4-H20: 1.093
- C4-H21: 1.097
- C7-H22: 1.089
- C7-H23: 1.089
- C9-H24: 1.081
- C10-H25: 1.079
- C11-H26: 1.077
- C14-H27: 1.085
- C14-H28: 1.087
- C14-H29: 1.088

angle: value (degrees)
- C1-C2-C3: 122.7
- C1-C2-C4: 123.2
- C3-C2-C4: 114.1
- C2-C4-N5: 113.7
- C4-N5-C6: 119.2
- N5-C6-C7: 129.3
- N5-C6-O13: 120.8
- C7-C6-O13: 109.9
- C6-C7-C8: 111.8
- C7-C8-C9: 127.9
- C7-C8-S12: 121.2
- C9-C8-S12: 110.9
- C8-C9-C10: 113.0
- C9-C10-C11: 112.3